# Geometry and vibrations, computed (gas phase, Å, at the energy minimum)

## NS(=O)(=O)[C@H]1[C@H]2[C@H](CCN2/C=N/O)S[C@H]1C(F)F, C8H13F2N3O3S2

31
C8H13F2N3O3S2
C 2.1429 1.6407 0.4794
C -1.4152 1.7044 1.0653
N -2.3515 0.8332 1.1111
H 1.9281 0.0127 1.8947
C 1.8024 0.1926 0.8281
C 1.3304 -1.7342 -0.9333
C 0.2978 -0.5964 -0.9461
C 0.8828 2.3819 0.8731
H 3.0253 2.0035 1.0008
N -2.2596 0.0725 -1.7507
O -3.5004 1.4101 1.6998
O -0.9739 -1.6830 -2.8861
H -0.2414 -0.5715 1.1467
H 1.6073 -1.9938 -1.9531
H -2.5374 0.4710 -0.8575
O -1.8531 -2.0378 -0.5844
H 0.7559 3.3231 0.3415
S -1.2750 -1.1945 -1.5781
N -0.1897 1.4382 0.5121
H 0.8711 2.5845 1.9483
H -4.0931 0.6579 1.7633
H 0.6317 0.1362 -1.6839
S 2.7783 -1.0179 -0.1048
H -1.5665 2.7136 1.4382
H 2.3187 1.7241 -0.5927
F 1.9445 -3.9065 -0.3398
H 0.0316 -3.4899 -0.6900
H -1.9846 0.7261 -2.4670
C 0.3105 0.0559 0.4467
C 0.9120 -3.0297 -0.2509
F 0.6702 -2.8270 1.0693

Vibrational wavenumbers, cm⁻¹: 36, 54, 77, 92, 113, 122, 144, 157, 162, 187, 192, 215, 250, 264, 306, 320, 332, 347, 359, 393, 450, 475, 481, 499, 505, 523, 564, 610, 650, 674, 692, 732, 757, 795, 844, 893, 907, 932, 948, 965, 970, 983, 1004, 1020, 1050, 1100, 1113, 1116, 1121, 1173, 1174, 1192, 1198, 1202, 1224, 1254, 1257, 1271, 1292, 1312, 1318, 1324, 1343, 1352, 1388, 1396, 1405, 1417, 1428, 1467, 1501, 1532, 1578, 1699, 3016, 3065, 3070, 3083, 3096, 3100, 3114, 3134, 3139, 3146, 3436, 3637, 3843
Zero-point energy: 616.5 kJ/mol
Entropy at 298.15 K (vibrations below 60 cm^-1 counted as 60): 557.1 J/(mol K)
Rotational constants (GHz): 0.457, 0.328, 0.243

## NS(=O)(=O)[C@H]1[C@@H]2[C@H](CCN2/C=N\O)S[C@@H]1C(F)F, C8H13F2N3O3S2

31
C8H13F2N3O3S2
H 0.2401 0.8379 -3.5543
H -2.8932 0.5939 0.6336
H 3.6187 -1.7603 -0.5455
H -1.2594 -1.5208 0.3325
C -1.9983 0.8301 1.2044
F 3.3439 -0.8089 1.1775
S 0.5942 -2.2894 1.6180
O -0.8934 -1.5470 -1.9033
H -2.8589 3.8357 -0.6837
H 0.6623 2.5130 0.0949
H -0.9206 1.0386 -2.3282
F 3.4177 -2.9866 1.0074
N 0.0070 0.7216 -2.5783
O 1.3415 -1.3029 -2.9509
H 1.3895 -2.6999 -0.6356
C 1.5496 -1.8991 0.0867
N -0.8537 1.0473 0.2651
C 3.0341 -1.8568 0.3699
C -0.4055 2.3342 0.0428
O -2.4642 2.9983 -0.4318
H -2.4210 -0.9340 2.4343
C 1.0698 -0.5385 -0.4932
S 0.3141 -0.8061 -2.0893
H 0.8308 0.4019 1.3736
H -2.1880 1.7345 1.7771
N -1.1037 3.3555 -0.2854
C -0.6590 -1.0915 1.1337
H 1.9188 0.1093 -0.7097
H -1.0044 -0.0073 2.9635
C 0.1577 0.0514 0.5786
C -1.5664 -0.3542 2.0956

Vibrational wavenumbers, cm⁻¹: 28, 55, 66, 72, 84, 115, 131, 149, 176, 192, 207, 229, 238, 260, 275, 325, 344, 370, 405, 412, 413, 460, 491, 517, 549, 562, 575, 592, 619, 638, 705, 761, 783, 807, 844, 858, 893, 907, 924, 942, 974, 978, 993, 1031, 1053, 1094, 1118, 1126, 1145, 1165, 1180, 1192, 1205, 1217, 1244, 1252, 1255, 1294, 1304, 1310, 1346, 1352, 1359, 1375, 1388, 1394, 1400, 1404, 1409, 1417, 1504, 1523, 1573, 1714, 2974, 3061, 3080, 3081, 3092, 3094, 3096, 3126, 3140, 3169, 3516, 3640, 3846
Zero-point energy: 617.1 kJ/mol
Entropy at 298.15 K (vibrations below 60 cm^-1 counted as 60): 562.2 J/(mol K)
Rotational constants (GHz): 0.515, 0.279, 0.231

## NS(=O)(=O)[C@H]1[C@@H](/C=N/O)C[C@H]([N+](=O)[O-])C[C@@H]1[N+](=O)[O-], C7H12N4O7S

31
C7H12N4O7S
C -0.4284 -0.9197 0.2214
H 1.6174 -0.3207 -0.1485
C 0.3453 0.3934 -1.7812
H -2.1507 0.9928 -0.7779
H 1.2046 0.6035 -2.4185
O 0.0024 3.6196 -2.3974
N 0.4909 2.0945 1.7856
H 1.5851 3.3200 2.6606
H -0.6266 -4.2005 0.9087
H -0.4454 -0.0331 -2.3975
C -0.0047 0.9314 1.9317
O 2.2385 -2.3626 -1.1417
O 0.3723 -2.3447 -2.2476
C 0.7396 -0.6221 -0.7157
O 1.2641 -1.8077 1.9990
N -0.6253 2.5871 -2.2287
O -1.1776 -2.2121 2.3280
C -1.3226 1.3910 -0.1909
N 1.1541 -1.8837 -1.4344
O 1.2824 2.4362 2.8821
S -0.0269 -2.1346 1.4862
C -0.9426 0.3785 0.8913
N 0.0843 -3.5301 0.6616
O -1.5935 2.2328 -2.8842
H -1.2452 -1.3605 -0.3539
H -1.8522 0.0935 1.4237
C -0.1611 1.6691 -1.1308
H 0.6295 2.2158 -0.6299
H 0.2154 0.3477 2.8201
H -1.6472 2.3175 0.2793
H 1.0240 -3.8926 0.5995

Vibrational wavenumbers, cm⁻¹: 21, 32, 51, 68, 78, 89, 117, 135, 149, 175, 190, 217, 230, 235, 266, 298, 300, 311, 337, 378, 408, 417, 435, 470, 488, 506, 526, 564, 574, 622, 696, 712, 734, 760, 797, 808, 883, 894, 916, 924, 946, 960, 966, 996, 1024, 1064, 1075, 1082, 1121, 1127, 1164, 1189, 1208, 1253, 1257, 1273, 1295, 1316, 1324, 1337, 1358, 1372, 1385, 1389, 1398, 1407, 1418, 1418, 1451, 1491, 1511, 1581, 1615, 1622, 1701, 3060, 3063, 3068, 3076, 3117, 3123, 3131, 3151, 3164, 3547, 3672, 3837
Zero-point energy: 603.6 kJ/mol
Entropy at 298.15 K (vibrations below 60 cm^-1 counted as 60): 582.5 J/(mol K)
Rotational constants (GHz): 0.462, 0.284, 0.215

## NS(=O)(=O)[C@H]1[C@H](CCc2ncncn2)C[C@H]2CC[C@H]21, C12H18N4O2S

37
C12H18N4O2S
H 2.4495 -0.5951 1.2707
N -1.8679 -3.1751 1.4435
H -2.9070 2.3190 1.0417
H -1.2403 1.8396 2.7722
N 1.3922 1.9546 -2.0117
N 0.8513 1.1588 -4.1816
H -2.5126 -0.4142 -0.1640
H 2.7878 1.5486 0.0326
H -1.6338 -4.1107 1.7432
H -1.9645 -0.5949 2.7853
H 0.5884 2.1711 0.7671
C -1.0982 1.2904 1.8443
H -1.7119 1.9153 -0.1961
H 1.9621 -1.3867 -0.2191
C 0.5053 -0.0092 0.5734
H -3.6378 -0.0071 1.1387
C 0.3512 1.2933 1.3684
C 1.9429 -0.4363 0.3153
S -0.6194 -2.5266 0.5837
H 0.2394 2.9606 -3.3914
C -2.1490 1.5959 0.7499
O 0.5060 -3.3840 0.7930
C 2.0875 0.8266 -1.8261
C -0.3146 -0.9890 1.4257
H 1.0344 1.2708 2.2232
N 2.2108 -0.1439 -2.7389
C -1.5565 -0.2058 1.8569
C 2.7315 0.5992 -0.4961
C 0.8069 2.0582 -3.2035
H -2.7321 -3.1419 0.9214
H 3.7407 0.2242 -0.6618
O -1.0798 -2.2349 -0.7401
H 0.2573 -1.2797 2.3109
C 1.5721 0.0777 -3.8817
H 1.6442 -0.6898 -4.6408
C -2.6206 0.1224 0.7750
H -0.0155 0.0985 -0.3835

Vibrational wavenumbers, cm⁻¹: 19, 25, 37, 50, 56, 98, 112, 146, 162, 183, 204, 234, 294, 312, 324, 344, 348, 391, 403, 420, 440, 522, 543, 569, 585, 600, 621, 650, 702, 747, 762, 776, 805, 821, 858, 871, 878, 892, 916, 944, 961, 977, 980, 986, 1011, 1013, 1034, 1044, 1063, 1087, 1097, 1105, 1119, 1141, 1155, 1175, 1180, 1182, 1198, 1219, 1224, 1242, 1258, 1268, 1281, 1293, 1295, 1307, 1311, 1320, 1336, 1345, 1352, 1378, 1382, 1401, 1419, 1424, 1469, 1484, 1487, 1496, 1501, 1506, 1587, 1590, 1612, 3018, 3031, 3041, 3056, 3059, 3071, 3075, 3094, 3095, 3097, 3117, 3118, 3131, 3141, 3186, 3194, 3532, 3645
Zero-point energy: 805.5 kJ/mol
Entropy at 298.15 K (vibrations below 60 cm^-1 counted as 60): 563.5 J/(mol K)
Rotational constants (GHz): 0.523, 0.264, 0.229

## NS(=O)(=O)[C@H]1[C@H](CCc2ncncn2)C[C@H]2CC[C@@H]21, C12H18N4O2S

37
C12H18N4O2S
C 0.2923 0.2006 0.1823
H -1.2994 1.5997 0.8515
C 1.2502 2.3756 0.1504
C 0.4169 -2.8854 0.7019
H 1.9418 -1.6487 1.4427
N -0.8030 -2.8152 0.1590
H -0.2939 4.4927 -1.5142
O -1.4914 0.1339 -2.2987
O -3.0981 1.7170 -1.2414
C -0.8182 1.2859 -0.0777
H 2.0922 3.6339 -1.4508
H 0.4253 0.1731 2.3282
H 0.9462 2.5887 1.1827
C -0.0006 2.4018 -0.6936
N -2.8287 -0.5570 -0.3544
H 0.8107 -2.2038 2.6452
S -2.1161 0.6857 -1.1376
C 0.8260 -4.8478 -0.3195
C 1.6116 3.7459 -0.4796
H 2.1591 4.4619 0.1271
C 0.1013 -0.4967 1.5273
H 2.3624 0.6017 0.8643
H -2.1884 -1.3111 -0.1082
H 2.1558 0.7082 -0.8880
C -1.1295 -3.8317 -0.6417
C 1.6880 0.9269 0.0717
H 0.2176 -0.5372 -0.6174
N 1.2722 -3.8907 0.4855
C 0.8785 -1.8001 1.6316
H -0.9568 -0.6978 1.6979
H -0.3742 4.3494 0.2608
H 1.4934 -5.6777 -0.5105
C 0.0660 3.9442 -0.6492
H 0.2779 2.0927 -1.7059
H -2.1055 -3.7910 -1.1080
N -0.3647 -4.8801 -0.9189
H -3.4168 -0.2474 0.4050

Vibrational wavenumbers, cm⁻¹: 23, 39, 53, 77, 100, 129, 139, 146, 184, 244, 262, 267, 278, 306, 325, 351, 391, 400, 453, 482, 486, 495, 505, 541, 570, 604, 611, 664, 706, 722, 751, 801, 812, 820, 833, 866, 891, 910, 917, 920, 952, 980, 985, 994, 1015, 1034, 1047, 1064, 1066, 1099, 1112, 1127, 1141, 1148, 1166, 1187, 1191, 1195, 1204, 1208, 1219, 1229, 1250, 1254, 1262, 1273, 1284, 1290, 1308, 1322, 1340, 1349, 1392, 1400, 1402, 1413, 1428, 1430, 1466, 1478, 1489, 1492, 1504, 1505, 1590, 1612, 1615, 2994, 3032, 3033, 3044, 3052, 3060, 3070, 3074, 3075, 3084, 3097, 3105, 3135, 3149, 3190, 3194, 3398, 3616
Zero-point energy: 807.4 kJ/mol
Entropy at 298.15 K (vibrations below 60 cm^-1 counted as 60): 546.2 J/(mol K)
Rotational constants (GHz): 0.591, 0.237, 0.189

## NS(=O)(=O)[C@H]1[C@H](CCc2ncncn2)C[C@@H]2CC[C@H]21, C12H18N4O2S

37
C12H18N4O2S
C 1.2064 0.6303 0.3187
O -0.7262 1.4157 1.8915
H 1.5716 -1.3303 -1.5473
H 0.7970 -3.4348 -0.6247
H 2.7564 3.8082 -0.0856
C 1.7344 3.4417 -0.1173
H 1.1890 3.7749 0.7628
N -3.6357 -3.1170 0.7070
C -2.8018 -2.5041 1.5385
C -1.0305 -2.7524 0.1621
C 1.5133 1.9375 -0.4038
H -3.6943 -4.0346 -1.1388
C 0.4074 -2.5200 -0.1798
H 0.9641 -2.2984 0.7288
S 0.6145 0.9143 1.9747
H -3.2118 -2.1368 2.4700
N -1.7826 -3.3751 -0.7528
C 0.2293 2.3098 -1.0994
N 0.6342 -0.5940 2.6161
C -0.1339 1.0222 -1.8038
H -0.5181 2.5062 -0.3266
H 1.5326 3.6254 -2.3044
H -0.8027 -0.1034 -0.0924
O 1.6097 1.6535 2.6885
H -0.0817 -1.6129 -2.0588
C -3.0599 -3.5283 -0.4231
C 0.5391 -1.3744 -1.1925
C 0.8953 3.6732 -1.4214
H 2.0788 -0.0091 0.4492
H 0.2584 4.5520 -1.4681
C 0.1313 -0.0092 -0.6505
H -0.2279 -1.1143 2.4616
H -1.1602 0.9358 -2.1584
N -1.5019 -2.2965 1.3295
H 0.5410 0.8258 -2.6409
H 0.9336 -0.5540 3.5798
H 2.2317 1.6732 -1.1884

Vibrational wavenumbers, cm⁻¹: 25, 38, 55, 71, 112, 128, 133, 152, 170, 241, 258, 270, 319, 332, 348, 352, 359, 384, 402, 426, 470, 499, 523, 541, 574, 611, 614, 695, 705, 710, 772, 794, 818, 823, 832, 853, 906, 910, 920, 923, 945, 975, 982, 992, 1016, 1032, 1046, 1052, 1070, 1094, 1111, 1118, 1135, 1147, 1163, 1178, 1185, 1188, 1201, 1210, 1219, 1228, 1246, 1254, 1270, 1282, 1291, 1298, 1312, 1321, 1334, 1356, 1382, 1385, 1395, 1414, 1427, 1428, 1469, 1490, 1490, 1501, 1502, 1508, 1591, 1602, 1616, 2999, 3031, 3033, 3053, 3057, 3066, 3069, 3082, 3085, 3090, 3103, 3131, 3135, 3153, 3192, 3194, 3408, 3613
Zero-point energy: 807.6 kJ/mol
Entropy at 298.15 K (vibrations below 60 cm^-1 counted as 60): 546.0 J/(mol K)
Rotational constants (GHz): 0.635, 0.238, 0.205